Calculated tautomeric equilibria (gas phase, 298.15 K, machine-learned potential, ±0.4 kcal/mol)

{"tautomer_a": "OC=C1C=CNC=C1", "tautomer_b": "O=CC1C=CNC=C1", "delta_h_a_to_b_kcal_per_mol": 1.1, "delta_g_a_to_b_kcal_per_mol": 1.8}
{"tautomer_a": "O=C(O)N=c1[nH]cns1", "tautomer_b": "O=C(O)Nc1ncns1", "delta_h_a_to_b_kcal_per_mol": -8.6, "delta_g_a_to_b_kcal_per_mol": -8.9}
{"tautomer_a": "O=C(O)N=c1nc[nH]s1", "tautomer_b": "O=C(O)Nc1ncns1", "delta_h_a_to_b_kcal_per_mol": -13.9, "delta_g_a_to_b_kcal_per_mol": -14.6}
{"tautomer_a": "OC(O)=Nc1ncns1", "tautomer_b": "O=C(O)Nc1ncns1", "delta_h_a_to_b_kcal_per_mol": -10.3, "delta_g_a_to_b_kcal_per_mol": -10.9}
{"tautomer_a": "N#CC1CC1N=C(O)O", "tautomer_b": "N#CC1CC1NC(=O)O", "delta_h_a_to_b_kcal_per_mol": -16.7, "delta_g_a_to_b_kcal_per_mol": -16.9}